## Isomers (calculated, gas phase, 298.15 K)

### C16H26N4O (±0.3 kcal/mol)

isomer	ΔH relative to the lowest isomer listed (kcal/mol)
NC[C@H]1CC[C@H](Oc2cccc(NN)c2)[C@@H]2CCNC[C@H]12	0.0
NC[C@H]1CC[C@H](Oc2cccc(NN)c2)[C@H]2CCNC[C@@H]12	8.9
NC[C@H]1CC[C@H](Oc2cccc(NN)c2)[C@@H]2CCNC[C@@H]12	2.0
NC[C@H]1CC[C@H](Oc2cccc(NN)c2)[C@H]2CCNC[C@H]12	4.6

### C12H14O3S (±0.3 kcal/mol)

isomer	ΔH relative to the lowest isomer listed (kcal/mol)
CS(=O)(=O)/C=C\C(=O)CCc1ccccc1	2.6
CS(=O)(=O)/C=C/C(=O)CCc1ccccc1	0.0

### C6H13NSi (±0.18 kcal/mol)

isomer	ΔH relative to the lowest isomer listed (kcal/mol)
[SiH3][C@H]1N[C@H]1C1CCC1	2.1
[SiH3][C@H]1N[C@@H]1C1CCC1	0.0

### C15H24N6OS (±0.3 kcal/mol)

isomer	ΔH relative to the lowest isomer listed (kcal/mol)
O=C(N[C@H]1C[C@@H]2CSCC[C@H]2N1)N[C@H]1CCCCc2[nH]nnc21	1.6
O=C(N[C@H]1C[C@@H]2CSCC[C@H]2N1)N[C@@H]1CCCCc2[nH]nnc21	0.0
O=C(N[C@H]1C[C@H]2CSCC[C@@H]2N1)N[C@H]1CCCCc2[nH]nnc21	0.3
O=C(N[C@H]1C[C@H]2CSCC[C@H]2N1)N[C@@H]1CCCCc2[nH]nnc21	1.0

### C13H21N3OS (±0.3 kcal/mol)

isomer	ΔH relative to the lowest isomer listed (kcal/mol)
C#C[C@H]1S[C@@](/C=N/O)(NNC=C)C[C@H]1C(C)(C)C	1.5
C#C[C@H]1S[C@](/C=N/O)(NNC=C)C[C@H]1C(C)(C)C	0.0
C#C[C@H]1S[C@](/C=N/O)(NNC=C)C[C@@H]1C(C)(C)C	0.8
C#C[C@H]1S[C@](/C=N\O)(NNC=C)C[C@@H]1C(C)(C)C	2.8

### C9H18N2O2 (±0.2 kcal/mol)

isomer	ΔH relative to the lowest isomer listed (kcal/mol)
CC(C)(C)[C@]1(CNC(N)=O)C[C@H]1O	0.0
CC(C)(C)[C@]1(CNC(N)=O)C[C@@H]1O	4.8

### C10H19N (±0.5 kcal/mol)

isomer	ΔH relative to the lowest isomer listed (kcal/mol)
C1CCC[C@H]2NCC[C@H]2CC1	7.4
C1CC[C@H]2CCCC[C@@H]2NC1	0.0
C=CN1CC[C@H](C(C)(C)C)C1	14.1

### C6H4FNO2 (±0.5 kcal/mol)

isomer	ΔH relative to the lowest isomer listed (kcal/mol)
O=C(O)c1ccncc1F	11.7
O=C(O)c1ccnc(F)c1	2.0
O=C(O)c1cc(F)ccn1	4.1
O=C(O)c1ccc(F)nc1	0.6
O=C(O)c1cnccc1F	9.4
O=C(O)c1ccc(F)cn1	5.9
O=C(O)c1cccc(F)n1	0.0